Calculated tautomeric equilibria (gas phase, 298.15 K, ±3 kJ/mol)

tautomer A                                tautomer B                             ΔH (A to B) (kJ/mol)  ΔG (A to B) (kJ/mol)  B at equilibrium (%)
C#CC1C(P(C)C)C1S(=O)(=O)N=C(O)c1nncs1     C#CC1C(P(C)C)C1S(=O)(=O)NC(=O)c1nncs1  -42.9                 -42.7                 >99
C#CC1CC(OCc2ncn[nH]2)C1Cl                 C#CC1CC(OCc2nnc[nH]2)C1Cl              22.6                  23.7                  <1
C#CC1CC(OCc2nc[nH]n2)C1Cl                 C#CC1CC(OCc2nnc[nH]2)C1Cl              16.2                  15.3                  <1
C#CC1CCC(Br)CC1(C(=C)O)C(C)C              C#CC1CCC(Br)CC1(C(C)=O)C(C)C           -57.5                 -59.0                 >99
C#CC1CCCC1(C)NC(=C)O                      C#CC1CCCC1(C)NC(C)=O                   -108.9                -112.1                >99
C#CC1CCCC1(C)N=C(C)O                      C#CC1CCCC1(C)NC(C)=O                   -63.3                 -68.5                 >99
C#CC1CCCCC(N=C(O)Nc2ccc3nccnc3c2)C1       C#CC1CCCCC(NC(=O)Nc2ccc3nccnc3c2)C1    -55.4                 -58.4                 >99
C#CC1CCCCC(NC(=O)N=c2ccc3ncc[nH]c-3c2)C1  C#CC1CCCCC(NC(=O)Nc2ccc3nccnc3c2)C1    -93.0                 -93.9                 >99
C#CC1CCCCC(N=C(O)N=c2ccc3ncc[nH]c-3c2)C1  C#CC1CCCCC(NC(=O)Nc2ccc3nccnc3c2)C1    -154.9                -157.2                >99
C#CC1CCCCC(NC(O)=Nc2ccc3nccnc3c2)C1       C#CC1CCCCC(NC(=O)Nc2ccc3nccnc3c2)C1    -49.0                 -50.2                 >99